Isomers, calculated (gas phase, 298.15 K)

**C5H6O2 (±0.3 kcal/mol)**

isomer	ΔH relative to the lowest isomer listed (kcal/mol)
C=CC(=C)C(=O)O	0.0
CC#CCC(=O)O	11.8
C#CCCC(=O)O	13.0
C=C(C=O)/C=C\O	13.3
CCC#CC(=O)O	15.6
C#CCOC(C)=O	24.6
CC#CC(=O)OC	24.8
C#CCC(=O)OC	26.2
CC#COC(C)=O	31.9
O=CC#CCCO	39.9
COCC#CC=O	53.4
OC#CC[C@H]1CO1	68.4

**C14H19Cl2NO (±0.3 kcal/mol)**

isomer	ΔH relative to the lowest isomer listed (kcal/mol)
C[C@]1(COc2ccccc2)C[C@H](Cl)[C@H](Cl)CCN1	0.0
C[C@]1(COc2ccccc2)C[C@@H](Cl)[C@@H](Cl)CCN1	1.2
C[C@]1(COc2ccccc2)C[C@H](Cl)[C@@H](Cl)CCN1	1.8
C[C@]1(COc2ccccc2)C[C@@H](Cl)[C@H](Cl)CCN1	1.9

**C6H10O2S (±0.4 kcal/mol)**

isomer	ΔH relative to the lowest isomer listed (kcal/mol)
CC(=O)[C@H]1C[C@@H](S)CO1	0.0
C=C(CO)CO/C=C\S	31.6

**C13H26N2O2S (±0.8 kcal/mol)**

isomer	ΔH relative to the lowest isomer listed (kcal/mol)
CS[C@]1(NC[C@H]2CCNCCCO2)CCCOC1	0.0
CN[C@]1(N(C)C)[C@H]2CCO[C@@H](C)[C@H]2[C@H](S)[C@H]1OC	3.1

**C9H10N2O2S (±0.6 kcal/mol)**

isomer	ΔH relative to the lowest isomer listed (kcal/mol)
NC(=O)COC(=S)Cc1ccncc1	0.0
CS(=O)(=O)C[C@H](C#N)c1ccncc1	17.1

**C10H13F5OS (±0.7 kcal/mol)**

isomer	ΔH relative to the lowest isomer listed (kcal/mol)
FC(F)[C@]12SCC[C@H]1CCC[C@H]2OC(F)(F)F	0.0
FC(F)[C@H]1C[C@]2(C(F)(F)F)OCCC[C@@H]2CS1	11.5

**C18H23N5S (±1 kcal/mol)**

isomer	ΔH relative to the lowest isomer listed (kcal/mol)
c1cc(S[C@H]2CC[C@H]3CC[C@@H]4CNCN[C@H]4[C@@H]32)c2nncnc2c1	0.0
CN[C@H]1[C@H]2CCCC[C@H]2SC[C@@H]1/N=N/c1cnc2ccccc2n1	3.9

**C6H9N5O5 (±0.3 kcal/mol)**

isomer	ΔH relative to the lowest isomer listed (kcal/mol)
C[C@H](Oc1nnc(NO/C=N\O)o1)C(N)=O	0.0
C[C@H](Oc1nnc(NO/C=N/O)o1)C(N)=O	1.2